Calculated deprotonation enthalpies (isolated molecules, 298.15 K, ±2 kJ/mol)

NS(=O)(=O)C1CC1

ion formed	atom	deprotonation enthalpy (kJ/mol)
[NH-]S(=O)(=O)C1CC1	N	1448
NS(=O)(=O)[C-]1CC1	C	1562

C#CCNC(=O)C(N)OC

ion formed	atom	deprotonation enthalpy (kJ/mol)
C#CC[N-]C(=O)C(N)OC	N	1464
[C-]#CCNC(=O)C(N)OC	C	1544
C#CCNC(=O)C([NH-])OC	N	1548
C#CCNC(=O)[C-](N)OC	C	1565

CCC=NC(C)=O

ion formed	atom	deprotonation enthalpy (kJ/mol)
[CH2-]C(=O)N=CCC	C	1525

NC(=O)c1ccnc(S)c1

ion formed	atom	deprotonation enthalpy (kJ/mol)
NC(=O)c1ccnc([S-])c1	S	1395
[NH-]C(=O)c1ccnc(S)c1	N	1445

CC(=O)OCOC(=O)NCCc1ccccc1

ion formed	atom	deprotonation enthalpy (kJ/mol)
CC(=O)OCOC(=O)[N-]CCc1ccccc1	N	1471
[CH2-]C(=O)OCOC(=O)NCCc1ccccc1	C	1505